Distorted molecules: calculated positions (pm) and forces (nN, ±0.014); atoms in the order of the SMILES, hydrogens last

C[Si](C)(C)/C=C/C=C/c1ccc(F)cc1

Energy above the relaxed shape: 320 zJ

atom x y z Fx Fy Fz
C1 -396.5 235.5 33.2 0.330 -0.033 0.259
Si2 -341.9 63.4 -15.1 -4.192 0.694 -2.694
C3 -462.5 -61.0 54.9 0.372 -0.093 0.234
C4 -335.2 48.6 -201.2 -0.961 0.165 -0.407
C5 -176.8 30.7 22.6 -3.536 1.832 16.230
C6 -63.3 5.3 -19.6 8.708 -2.283 -7.878
C7 69.8 -16.0 33.8 -0.308 0.097 0.660
C8 176.4 -40.7 -44.4 -0.227 0.033 -0.139
C9 314.4 -62.0 -1.2 0.007 0.017 0.118
C10 353.1 -63.5 133.5 -0.038 0.003 0.036
C11 485.3 -83.0 170.0 0.004 0.018 0.027
C12 579.9 -101.1 70.4 0.024 -0.017 0.014
F13 708.2 -119.8 105.5 -0.041 0.006 -0.005
C14 546.5 -100.7 -63.6 -0.023 0.012 -0.047
C15 413.3 -81.0 -98.2 0.034 -0.010 -0.033
H16 -495.9 257.7 -6.0 0.022 -0.127 -0.037
H17 -327.4 310.6 -5.2 -0.019 0.002 -0.007
H18 -400.4 246.3 141.7 -0.003 0.038 0.005
H19 -434.5 -162.9 27.7 -0.014 0.043 0.007
H20 -563.3 -42.6 17.6 0.050 0.096 -0.053
H21 -465.8 -55.2 163.8 -0.021 -0.035 0.011
H22 -433.8 66.1 -244.4 0.003 -0.014 -0.293
H23 -266.6 121.6 -244.4 0.007 0.024 0.044
H24 -302.6 -50.8 -232.2 0.000 -0.018 0.054
H25 -157.3 37.6 162.7 -1.622 -0.076 -5.148
H26 -72.1 -0.9 -127.7 1.544 -0.382 -1.072
H27 80.3 -10.1 141.6 -0.066 0.022 0.102
H28 160.3 -44.9 -151.8 -0.015 0.008 0.053
H29 279.2 -49.4 211.2 0.020 -0.005 -0.026
H30 515.9 -84.1 273.6 -0.015 -0.007 -0.031
H31 623.1 -115.1 -138.3 -0.019 -0.002 0.020
H32 385.5 -80.2 -202.7 -0.006 -0.002 -0.005

COC(=O)[C@H](CO)OP(=O)(O)O

Energy above the relaxed shape: 335 zJ

atom x y z Fx Fy Fz
C1 247.5 116.8 186.0 0.231 -14.179 7.705
O2 103.5 87.2 186.1 1.699 -0.584 -4.781
C3 63.4 68.7 59.1 1.859 3.448 -7.431
O4 131.8 99.3 -52.5 -4.140 -2.639 9.923
C5 -87.6 32.1 52.0 2.436 -0.912 -0.824
C6 -99.6 -114.7 99.8 4.613 3.822 5.312
O7 7.3 -197.9 66.4 -1.439 -0.856 -5.719
O8 -140.7 55.4 -77.8 -1.053 0.589 0.588
P9 -116.3 -23.6 -213.4 4.650 -0.624 2.555
O10 -87.7 -167.2 -189.1 -1.730 1.236 -0.751
O11 2.3 53.6 -276.5 -0.349 0.237 -1.729
O12 -233.2 19.5 -305.9 -2.549 -3.272 0.019
H13 313.3 23.0 146.3 -3.049 3.891 0.423
H14 267.5 107.7 296.6 0.052 1.273 -1.842
H15 267.6 201.6 147.2 2.131 9.028 -4.480
H16 -134.2 104.2 120.6 -0.481 -0.717 -0.490
H17 -193.9 -146.3 79.6 -4.268 -2.232 -1.368
H18 -90.0 -100.6 212.3 -0.562 -0.669 -1.749
H19 -9.6 -218.1 -36.5 0.985 0.903 4.467
H20 70.5 77.7 -211.6 -0.082 -0.106 0.643
H21 -294.5 -59.8 -306.6 1.046 2.365 -0.474

CN(C)c1cccc(-c2ccc(Cl)cc2)c1

Energy above the relaxed shape: 123 zJ

atom x y z Fx Fy Fz
C1 -268.8 -124.1 -144.7 0.639 -0.292 -4.696
N2 -146.1 -114.4 -231.5 -4.185 1.508 3.076
C3 -141.1 -203.6 -340.6 0.001 -3.498 0.546
C4 -35.2 -73.5 -164.6 4.710 -0.990 -2.940
C5 95.5 -92.6 -228.4 -2.420 -0.960 -1.265
C6 211.6 -49.9 -169.7 -3.258 0.577 2.373
C7 203.7 11.4 -41.9 2.780 0.844 -0.582
C8 84.0 33.8 22.2 -1.939 -2.271 -2.223
C9 76.9 95.7 153.7 -0.584 0.259 1.333
C10 159.2 204.2 180.6 -2.484 0.152 5.498
C11 152.7 267.3 309.1 -1.676 -3.470 -1.760
C12 65.0 211.3 403.9 2.536 4.661 1.166
Cl13 54.8 294.0 562.7 0.086 -0.918 -1.341
C14 -16.8 106.8 378.4 -0.298 -0.493 0.180
C15 -11.5 49.8 255.6 0.637 -1.879 -3.744
C16 -36.0 -13.7 -42.4 2.476 1.418 2.129
H17 -256.7 -195.2 -68.5 0.423 -1.654 1.914
H18 -350.0 -156.1 -210.7 0.211 -0.021 0.351
H19 -298.9 -31.1 -104.0 0.071 1.625 0.576
H20 -86.4 -164.7 -422.3 0.903 0.835 -1.370
H21 -242.1 -226.7 -375.9 0.363 0.267 0.235
H22 -92.4 -301.7 -311.9 -0.645 1.093 -0.513
H23 97.3 -144.6 -327.5 0.224 1.005 1.761
H24 301.9 -67.8 -218.5 2.263 -0.156 -0.812
H25 298.3 47.1 3.1 -1.098 -0.535 -0.216
H26 223.2 242.3 110.1 2.185 1.289 -2.653
H27 212.1 351.9 329.8 0.778 1.192 0.582
H28 -80.6 70.2 453.5 -1.070 -0.624 1.179
H29 -69.7 -40.3 233.1 0.139 0.720 0.249
H30 -126.1 4.5 7.7 -1.767 0.315 0.967

C/C(=C/c1ccc([N+](=O)[O-])cc1)[S@](C)=O

Energy above the relaxed shape: 1887 zJ

atom x y z Fx Fy Fz
C1 72.7 306.5 199.8 -9.335 -22.486 19.117
C2 23.4 196.0 112.6 8.929 -8.710 6.701
C3 71.2 54.4 139.7 -0.001 2.411 -4.246
C4 31.7 -69.5 53.9 -8.500 5.661 2.642
C5 118.0 -142.7 -14.7 12.518 1.377 1.310
C6 106.1 -254.5 -89.7 9.586 -2.660 -1.191
C7 -7.2 -305.8 -104.2 -17.828 11.687 9.743
N8 -77.0 -388.8 -163.1 0.573 -25.717 -16.090
O9 15.0 -485.4 -221.1 -1.029 4.765 2.437
O10 -190.2 -436.1 -190.6 -0.360 5.973 3.535
C11 -130.7 -226.9 -37.5 1.539 8.065 3.815
C12 -117.3 -101.6 37.7 9.696 -7.220 -4.237
S13 -103.5 240.3 25.2 -5.628 -10.043 -7.789
C14 -16.2 244.0 -129.2 7.532 3.610 5.122
O15 -169.1 358.4 61.0 -1.625 7.690 1.923
H16 -22.4 316.1 272.5 3.544 1.874 -2.694
H17 106.2 370.8 152.1 8.528 18.223 -11.211
H18 144.4 245.7 277.3 -1.646 3.389 -3.181
H19 172.1 24.7 187.1 -2.631 2.521 -0.404
H20 242.3 -124.4 -4.5 -5.651 0.425 0.231
H21 183.5 -327.4 -122.3 0.507 2.421 0.004
H22 -238.4 -233.5 -43.9 0.111 -2.846 -1.570
H23 -195.4 -44.7 75.0 -2.029 1.371 1.122
H24 67.8 321.7 -113.5 -1.787 -0.146 0.363
H25 -52.2 281.7 -213.2 -4.596 1.641 -5.536
H26 59.8 172.6 -146.8 -0.421 -3.273 0.086

Nc1ccc([C@H]2OCOO2)cc1

Energy above the relaxed shape: 1639 zJ

atom x y z Fx Fy Fz
N1 138.0 -230.8 287.1 17.054 30.639 -2.450
C2 73.5 -126.7 189.4 14.192 6.194 28.427
C3 31.5 -168.0 91.8 -15.391 -19.487 -31.884
C4 -13.4 -85.9 -26.1 -2.112 -19.925 0.166
C5 3.5 29.9 4.3 -0.529 21.775 -8.553
C6 -35.1 137.9 -130.4 -1.501 3.989 20.186
O7 -11.3 111.4 -247.9 7.266 -3.417 -6.694
C8 -127.2 118.0 -305.7 -4.561 0.116 -15.583
O9 -214.5 205.8 -246.3 1.322 -1.176 1.638
O10 -176.6 141.9 -105.2 0.057 0.476 -2.114
C11 57.8 99.9 110.0 -0.142 -7.001 1.262
C12 95.0 12.6 203.3 3.335 -0.038 8.564
H13 139.2 -195.6 389.2 0.757 0.513 -3.503
H14 92.9 -294.1 302.7 -19.541 -26.637 3.665
H15 10.6 -301.3 69.6 1.420 6.535 1.449
H16 -64.5 -141.7 -115.6 2.042 2.711 2.754
H17 0.2 239.1 -97.4 0.487 -1.000 -0.451
H18 -98.9 143.1 -429.1 -1.716 0.897 5.037
H19 -165.9 21.5 -331.9 -1.444 -1.382 1.745
H20 74.9 196.4 125.3 0.484 6.310 -0.289
H21 144.9 39.9 305.6 -1.477 -0.094 -3.372

C/N=C(\C[C@H]1CO1)OC

Energy above the relaxed shape: 58 zJ

atom x y z Fx Fy Fz
C1 67.0 -187.6 -107.4 0.138 0.371 -1.011
N2 2.4 -161.2 18.6 -0.486 -1.242 0.487
C3 8.9 -47.2 70.4 1.898 1.496 -2.994
C4 78.1 75.3 9.5 0.490 0.787 4.071
C5 -19.1 163.0 -58.4 -1.644 1.584 2.713
C6 15.6 248.3 -169.6 3.710 -3.734 -0.573
O7 -58.8 126.5 -185.9 -0.914 -0.606 -1.630
O8 -49.6 -16.0 183.5 -1.334 -0.649 2.783
C9 -122.2 -125.9 247.3 -0.378 2.219 -0.385
H10 30.1 -282.8 -142.8 0.321 -0.573 -0.046
H11 176.5 -191.7 -96.5 -0.516 -0.103 -0.147
H12 40.9 -116.0 -187.3 0.277 0.009 0.704
H13 125.2 132.7 97.2 -0.993 -1.154 -2.003
H14 154.8 50.7 -59.3 1.195 -0.857 -0.850
H15 -99.9 199.4 7.0 0.338 -0.414 -0.498
H16 116.9 238.4 -209.9 -0.521 0.422 0.270
H17 -35.3 333.2 -193.1 -2.216 3.612 -0.649
H18 -167.8 -78.2 336.1 0.812 -0.948 -0.602
H19 -199.1 -157.7 178.8 -0.470 -0.263 -0.215
H20 -56.8 -210.2 264.3 0.294 0.042 0.571

CC(C)(C)CC(=N)OCC(N)=O

Energy above the relaxed shape: 258 zJ

atom x y z Fx Fy Fz
C1 154.9 38.9 90.4 0.104 -2.565 3.644
C2 18.6 28.3 158.5 0.182 -0.198 -0.168
C3 22.1 103.9 287.0 -0.423 -0.953 6.232
C4 -3.5 -119.1 187.9 -9.444 1.356 -1.968
C5 -98.0 93.6 76.3 6.086 -3.992 -5.046
C6 -98.5 31.1 -68.4 -5.941 -2.927 3.310
N7 -175.8 -71.7 -101.6 4.215 3.828 -1.189
O8 -30.6 99.6 -155.6 1.841 1.341 3.019
C9 -36.5 61.4 -285.4 0.618 0.398 -5.205
C10 64.9 -45.0 -329.8 -4.729 -0.087 4.220
N11 50.5 -155.8 -257.8 4.304 -2.505 -1.234
O12 141.6 -34.7 -417.7 3.916 1.595 -4.518
H13 158.2 -20.5 4.4 0.160 -1.015 -2.419
H14 237.4 2.6 157.3 -1.428 0.227 -0.536
H15 175.6 137.2 73.1 1.068 4.238 -1.519
H16 100.3 65.8 363.7 -1.671 0.304 -2.228
H17 47.4 208.1 279.7 -0.115 0.961 -0.785
H18 -76.7 97.4 348.2 2.264 0.152 -1.995
H19 -115.6 -132.6 232.8 3.988 0.469 -0.960
H20 -10.4 -182.8 100.4 0.764 0.115 -0.467
H21 62.2 -154.4 255.3 3.625 -1.954 3.570
H22 -186.0 72.6 123.5 -3.865 -0.347 1.794
H23 -76.2 194.3 57.8 0.047 2.644 0.499
H24 -223.9 -96.6 -19.8 -1.305 -0.965 1.992
H25 -137.0 26.5 -309.0 -0.020 0.049 -0.317
H26 -8.3 149.3 -343.0 -0.542 0.094 -0.184
H27 111.6 -231.9 -283.4 -0.191 0.056 0.084
H28 -26.3 -175.2 -203.9 -3.501 -0.315 2.373